# Conformers of C=Cc1ccnc(C#N)c1 (calculated, isolated molecules, atoms numbered as in the SMILES, hydrogens last, machine-learned potential, ±0.004 eV)

conformer: shape | energy above the lowest (eV)
- 1: C1-C2-C3-C4 177° | 0.000
- 2: C1-C2-C3-C4 0° | 0.003

16
C=Cc1ccnc(C#N)c1 conformer 1, 0.000 eV
C -0.525 1.546 -2.264
C -0.658 0.291 -1.828
C -0.260 -0.202 -0.504
C -0.518 -1.523 -0.148
C -0.141 -1.990 1.107
N 0.471 -1.242 2.021
C 0.717 0.028 1.672
C 1.382 0.845 2.660
N 1.913 1.534 3.424
C 0.383 0.592 0.449
H -0.100 2.330 -1.653
H -0.846 1.819 -3.258
H -1.097 -0.451 -2.484
H -1.012 -2.189 -0.843
H -0.339 -3.015 1.390
H 0.630 1.626 0.258

16
C=Cc1ccnc(C#N)c1 conformer 2, 0.003 eV
C -2.406 -1.527 0.663
C -1.277 -0.938 1.066
C -0.325 -0.230 0.202
C -0.486 -0.088 -1.178
C 0.470 0.601 -1.910
N 1.562 1.156 -1.381
C 1.710 1.017 -0.061
C 2.886 1.615 0.524
N 3.814 2.081 1.036
C 0.813 0.345 0.764
H -3.047 -2.026 1.373
H -2.721 -1.529 -0.370
H -1.014 -0.968 2.116
H -1.342 -0.505 -1.687
H 0.356 0.717 -2.980
H 1.005 0.278 1.825